## Enthalpies of isomers, calculated (gas phase, 298.15 K)

### C12H19O2P (±0.7 kcal/mol)

| isomer | relative enthalpy (kcal/mol) |
| --- | --- |
| COc1ccc(C[C@@H](CO)P(C)C)cc1 | 15.9 |
| CP(C)[C@@H](O)[C@@H](O)CCc1ccccc1 | 5.6 |
| Cc1ccc(C[C@@H](O)[C@H](O)P(C)C)cc1 | 2.2 |
| Cc1ccc([C@@H](O)[C@H](O)CP(C)C)cc1 | 0.0 |

### C12H17NO (±0.2 kcal/mol)

| isomer | relative enthalpy (kcal/mol) |
| --- | --- |
| CN(C)C/C(O)=C\Cc1ccccc1 | 2.0 |
| CN(C)C/C(O)=C/Cc1ccccc1 | 0.0 |

### C9H16O2Si (±0.2 kcal/mol)

| isomer | relative enthalpy (kcal/mol) |
| --- | --- |
| C[Si](C)(C)CC(=O)/C=C\[C@@H]1CO1 | 1.0 |
| C[Si](C)(C)CC(=O)/C=C/[C@@H]1CO1 | 0.0 |

### C11H16O (±0.2 kcal/mol)

| isomer | relative enthalpy (kcal/mol) |
| --- | --- |
| C=C[C@@H]1CCC(=O)[C@@H](C2CC2)C1 | 1.1 |
| C=C[C@@H]1CCC(=O)[C@H](C2CC2)C1 | 0.0 |

### C6H4N6S (±0.2 kcal/mol)

| isomer | relative enthalpy (kcal/mol) |
| --- | --- |
| c1cnc(/N=N\c2ncns2)cn1 | 5.5 |
| c1cnc(/N=N/c2ncns2)cn1 | 0.0 |

### C9H12F2O2 (±0.6 kcal/mol)

| isomer | relative enthalpy (kcal/mol) |
| --- | --- |
| C=C[C@@H](OC/C=C/C(F)F)C(C)=O | 45.3 |
| O=C(/C=C/[C@@H](O)C(F)F)C1CCC1 | 38.0 |
| C=C[C@@H](OC(=O)CC1CC1)C(F)F | 33.5 |
| C=C[C@@H](OC(=O)CC(F)F)C1CC1 | 30.5 |
| O=C(CC(F)F)C(=O)CC1CCC1 | 28.5 |
| C=CCCC(=O)O[C@@H](C=C)C(F)F | 26.6 |
| C=C[C@@H](OC(=O)CC(=C)C)C(F)F | 24.2 |
| CC(=O)O[C@@H]1C=CCC[C@@H]1C(F)F | 0.0 |

### C10H13NO (±0.2 kcal/mol)

| isomer | relative enthalpy (kcal/mol) |
| --- | --- |
| CCC/N=C\Oc1ccccc1 | 0.3 |
| CCC/N=C/Oc1ccccc1 | 0.0 |

### C5H7NO5 (±0.5 kcal/mol)

| isomer | relative enthalpy (kcal/mol) |
| --- | --- |
| COCC(=O)C(=O)C[N+](=O)[O-] | 126.7 |
| COCC(=O)/C=C(\O)[N+](=O)[O-] | 123.2 |
| O=C(CCO)C(=O)C[N+](=O)[O-] | 112.5 |
| O=C(/C=C(\O)CO)C[N+](=O)[O-] | 107.4 |
| COC(=O)CC(=O)C[N+](=O)[O-] | 99.3 |
| CC(=O)OCC(=O)C[N+](=O)[O-] | 96.7 |
| NC(=O)CC(=O)CC(=O)OO | 74.5 |
| O=C(O)CNC(=O)CC(=O)O | 0.0 |